# Vibrations (computed, isolated molecules, harmonic)

## C[Si](C)(C)[C@@H]1CSc2cnsc2[C@@H]1NOC(N)=O, C10H17N3O2S2Si

Frequencies (harmonic, cm-1): 28, 37, 58, 60, 74, 92, 118, 138, 148, 156, 166, 172, 181, 188, 200, 206, 226, 244, 288, 312, 329, 354, 387, 400, 430, 451, 472, 494, 550, 599, 615, 638, 680, 685, 698, 701, 705, 719, 734, 760, 767, 780, 796, 821, 862, 868, 874, 881, 896, 906, 932, 964, 994, 1050, 1107, 1121, 1135, 1160, 1173, 1214, 1244, 1279, 1286, 1288, 1296, 1320, 1341, 1350, 1370, 1382, 1439, 1457, 1461, 1464, 1468, 1472, 1474, 1481, 1517, 1553, 1629, 1817, 3016, 3024, 3026, 3028, 3047, 3067, 3100, 3103, 3105, 3106, 3109, 3120, 3130, 3200, 3383, 3612, 3740
Zero-point energy: 712.4 kJ/mol
Entropy at 298.15 K (vibrations below 60 cm^-1 counted as 60): 620.8 J/(mol K)
Rotational constants (GHz): 0.438, 0.261, 0.200

## C[Si](C)(C)[C@@H]1Cc2c[nH]nc2S1, C8H14N2SSi

Frequencies (harmonic, cm-1): 37, 50, 91, 139, 154, 160, 171, 178, 187, 210, 226, 257, 261, 314, 400, 441, 450, 542, 592, 637, 640, 679, 690, 704, 706, 725, 758, 768, 806, 818, 864, 866, 893, 946, 958, 1005, 1051, 1091, 1160, 1174, 1185, 1252, 1289, 1291, 1298, 1312, 1335, 1408, 1437, 1457, 1460, 1460, 1469, 1471, 1477, 1484, 1490, 1618, 3019, 3026, 3027, 3027, 3029, 3091, 3108, 3109, 3110, 3111, 3112, 3119, 3263, 3691
Zero-point energy: 549.3 kJ/mol
Entropy at 298.15 K (vibrations below 60 cm^-1 counted as 60): 492.2 J/(mol K)
Rotational constants (GHz): 1.638, 0.422, 0.377

## C[Si](C)(C)[C@@H]1Cc2nnncc21, C8H13N3Si

Frequencies (harmonic, cm-1): 35, 54, 82, 138, 156, 159, 168, 171, 198, 213, 227, 273, 295, 345, 455, 489, 583, 597, 650, 679, 701, 704, 706, 760, 765, 777, 817, 859, 865, 867, 883, 912, 937, 942, 958, 1066, 1086, 1156, 1170, 1199, 1217, 1249, 1291, 1292, 1294, 1300, 1431, 1456, 1459, 1459, 1463, 1471, 1473, 1476, 1608, 1617, 3027, 3028, 3030, 3067, 3074, 3109, 3110, 3112, 3112, 3113, 3114, 3134, 3195
Zero-point energy: 519.7 kJ/mol
Entropy at 298.15 K (vibrations below 60 cm^-1 counted as 60): 481.1 J/(mol K)
Rotational constants (GHz): 1.651, 0.541, 0.485